## Conformers (computed, gas phase, atoms numbered as in the SMILES, hydrogens last, ±0.4 kJ/mol)

### O[C@H](CBr)[C@@H](O)F

conformer: shape, energy above the lowest (kJ/mol)
- 1: H8-O1-C2-C3 64°; O1-C2-C3-Br4 172°; O1-C2-C5-O6 -55°; C2-C5-O6-H13 38°; hydrogen bond O6-H···O1 2.24 Å, 0.0
- 2: H8-O1-C2-C3 51°; O1-C2-C3-Br4 64°; O1-C2-C5-O6 -51°; C2-C5-O6-H13 37°; hydrogen bond O6-H···O1 2.17 Å, 5.2
- 3: H8-O1-C2-C3 163°; O1-C2-C3-Br4 171°; O1-C2-C5-O6 -53°; C2-C5-O6-H13 -177°; hydrogen bond O1-H···O6 2.18 Å, 7.4
- 4: H8-O1-C2-C3 48°; O1-C2-C3-Br4 -48°; O1-C2-C5-O6 -50°; C2-C5-O6-H13 40°; hydrogen bond O6-H···O1 2.18 Å, 7.6
- 5: H8-O1-C2-C3 -53°; O1-C2-C3-Br4 60°; O1-C2-C5-O6 56°; C2-C5-O6-H13 -42°; hydrogen bond O6-H···O1 2.17 Å, 11.4

13
O[C@H](CBr)[C@@H](O)F conformer 1, 0.0 kJ/mol
O -0.43 1.57 -0.00
C -0.34 0.19 -0.35
C -1.27 -0.62 0.53
Br -1.35 -2.47 -0.08
C 1.12 -0.23 -0.25
O 1.93 0.56 -1.02
F 1.46 -0.09 1.10
H -0.12 1.66 0.90
H -0.65 0.12 -1.39
H -2.28 -0.23 0.46
H -0.93 -0.65 1.56
H 1.29 -1.27 -0.51
H 1.59 1.46 -0.96

13
O[C@H](CBr)[C@@H](O)F conformer 2, 5.2 kJ/mol
O -1.34 0.64 -0.46
C -0.20 -0.18 -0.40
C -0.30 -1.29 0.62
Br -1.72 -2.53 0.17
C 1.02 0.70 -0.13
O 1.08 1.76 -0.98
F 0.89 1.15 1.19
H -1.55 0.93 0.43
H -0.08 -0.61 -1.40
H -0.53 -0.90 1.61
H 0.61 -1.87 0.66
H 1.96 0.15 -0.18
H 0.17 2.05 -1.13

13
O[C@H](CBr)[C@@H](O)F conformer 3, 7.4 kJ/mol
O 1.24 0.61 -1.00
C -0.04 0.33 -0.48
C -0.39 1.51 0.39
Br -2.24 1.41 0.97
C -0.04 -0.98 0.28
O 0.50 -1.93 -0.57
F 0.76 -0.87 1.41
H 1.61 -0.22 -1.33
H -0.78 0.23 -1.28
H 0.22 1.54 1.28
H -0.29 2.43 -0.17
H -1.03 -1.25 0.63
H 0.48 -2.79 -0.13

13
O[C@H](CBr)[C@@H](O)F conformer 4, 7.6 kJ/mol
O 0.43 0.49 1.43
C 0.40 0.33 0.03
C -0.62 1.21 -0.66
Br -2.38 1.16 0.18
C 0.31 -1.15 -0.32
O 1.26 -1.87 0.36
F -0.95 -1.61 0.01
H -0.48 0.45 1.74
H 1.38 0.66 -0.33
H -0.77 0.92 -1.70
H -0.32 2.25 -0.61
H 0.44 -1.33 -1.38
H 1.30 -1.50 1.25

### FC(F)(F)O[C@@H]1CC[C@@H]2OCCCOC[C@@H]2C1

- 1: F1-C2-O5-C6 -178°; C2-O5-C6-C7 -135°; O5 on C6 equatorial; O10 on C9 axial; C15 on C16 equatorial, 0.0
- 2: F1-C2-O5-C6 177°; C2-O5-C6-C7 -104°; O5 on C6 equatorial; O10 on C9 axial; C15 on C16 equatorial, 0.1
- 3: F1-C2-O5-C6 162°; C2-O5-C6-C7 -173°; O5 on C6 equatorial; O10 on C9 axial; C15 on C16 equatorial, 3.4
- 4: F1-C2-O5-C6 167°; C2-O5-C6-C7 41°; O5 on C6 equatorial; O10 on C9 axial; C15 on C16 equatorial, 12.1
- 5: F1-C2-O5-C6 -47°; C2-O5-C6-C7 85°; O5 on C6 equatorial; O10 on C9 axial; C15 on C16 equatorial, 12.2

### FC(F)(F)O[C@@H]1CC[C@@H]2OCCCOC[C@H]2C1

- 1: F1-C2-O5-C6 62°; C2-O5-C6-C7 -134°; O5 on C6 axial; O10 on C9 equatorial; C15 on C16 equatorial, 0.0
- 2: F1-C2-O5-C6 41°; C2-O5-C6-C7 -173°; O5 on C6 axial; O10 on C9 equatorial; C15 on C16 equatorial, 2.6
- 3: F1-C2-O5-C6 -57°; C2-O5-C6-C7 -136°; O5 on C6 axial; O10 on C9 equatorial; C15 on C16 equatorial, 5.9
- 4: F1-C2-O5-C6 57°; C2-O5-C6-C7 -105°; O5 on C6 axial; O10 on C9 equatorial; C15 on C16 equatorial, 6.0
- 5: F1-C2-O5-C6 43°; C2-O5-C6-C7 -171°; O5 on C6 axial; O10 on C9 equatorial; C15 on C16 equatorial, 8.5

### FC(F)(F)O[C@@H]1CC[C@H]2OCCCOC[C@@H]2C1

- 1: F1-C2-O5-C6 62°; C2-O5-C6-C7 -134°; O5 on C6 equatorial; O10 on C9 equatorial; C15 on C16 equatorial, 0.0
- 2: F1-C2-O5-C6 42°; C2-O5-C6-C7 -171°; O5 on C6 equatorial; O10 on C9 equatorial; C15 on C16 equatorial, 3.3
- 3: F1-C2-O5-C6 178°; C2-O5-C6-C7 -106°; O5 on C6 equatorial; O10 on C9 equatorial; C15 on C16 equatorial, 4.5
- 4: F1-C2-O5-C6 62°; C2-O5-C6-C7 -136°; O5 on C6 equatorial; O10 on C9 equatorial; C15 on C16 equatorial, 4.5
- 5: F1-C2-O5-C6 -78°; C2-O5-C6-C7 -171°; O5 on C6 equatorial; O10 on C9 equatorial; C15 on C16 equatorial, 7.7

### FC(F)(F)O[C@@H]1CC[C@H]2OCCCOC[C@H]2C1

- 1: F1-C2-O5-C6 57°; C2-O5-C6-C7 -105°; O5 on C6 axial; O10 on C9 axial; C15 on C16 equatorial, 0.0
- 2: F1-C2-O5-C6 161°; C2-O5-C6-C7 -175°; O5 on C6 axial; O10 on C9 axial; C15 on C16 equatorial, 2.2
- 3: F1-C2-O5-C6 63°; C2-O5-C6-C7 -136°; O5 on C6 equatorial; O10 on C9 equatorial; C15 on C16 axial, 11.7
- 4: F1-C2-O5-C6 -176°; C2-O5-C6-C7 -134°; O5 on C6 equatorial; O10 on C9 equatorial; C15 on C16 axial, 12.1
- 5: F1-C2-O5-C6 178°; C2-O5-C6-C7 -108°; O5 on C6 equatorial; O10 on C9 equatorial; C15 on C16 axial, 12.3

### N#C[C@@](O)(Cc1ccc(Cl)cc1)B(O)O

- 1: C2-C3-O4-H16 51°; C2-C3-C5-C6 176°; C3-C5-C6-C7 82°; C2-C3-B13-O14 118°; C3-B13-O14-H23 0°; hydrogen bond O14-H···O4 2.14 Å, 0.0
- 2: C2-C3-O4-H16 -129°; C2-C3-C5-C6 173°; C3-C5-C6-C7 81°; C2-C3-B13-O14 135°; C3-B13-O14-H23 179°; hydrogen bond O4-H···O14 2.12 Å, 5.9
- 3: C2-C3-O4-H16 62°; C2-C3-C5-C6 61°; C3-C5-C6-C7 96°; C2-C3-B13-O14 -46°; C3-B13-O14-H23 0°; hydrogen bond O15-H···O4 2.12 Å, 8.0
- 4: C2-C3-O4-H16 63°; C2-C3-C5-C6 177°; C3-C5-C6-C7 -87°; C2-C3-B13-O14 136°; C3-B13-O14-H23 -3°; hydrogen bond O14-H···O4 2.18 Å, 11.3
- 5: C2-C3-O4-H16 -56°; C2-C3-C5-C6 175°; C3-C5-C6-C7 83°; C2-C3-B13-O14 146°; C3-B13-O14-H23 3°, 13.4